# Calculated electron affinities of radicals (gas phase, 298.15 K, from a machine-learned potential, ±3 kJ/mol)

| radical | anion | electron affinity (kJ/mol) |
| --- | --- | --- |
| CSc1cn[nH]c1N[NH] | CSc1cn[nH]c1N[NH-] | 105.8 |
| CSc1cccc2cc(C[NH])ccc12 | CSc1cccc2cc(C[NH-])ccc12 | 124.0 |
| CSc1cn[nH]c1[N]N | CSc1cn[nH]c1[N-]N | 140.4 |
| CSc1ccccc1C(CN)C[O] | CSc1ccccc1C(CN)C[O-] | 228.4 |
| CSC1=C(NN)[N]N=C1 | CSc1cn[n-]c1NN | 252.8 |
| CSc1cccc(C#Cc2c([NH])ccc(S(N)(=O)=O)c2O)c1 | CSc1cccc(C#Cc2c([NH-])ccc(S(N)(=O)=O)c2O)c1 | 278.8 |
| CSc1cccc(S(=O)(=O)NC2CCN(C([NH])=O)C2)n1 | CSc1cccc(S(=O)(=O)NC2CCN(C([NH-])=O)C2)n1 | 296.7 |
| CSc1cccc(C#Cc2c(N)ccc(S(N)(=O)=O)c2[O])c1 | CSc1cccc(C#Cc2c(N)ccc(S(N)(=O)=O)c2[O-])c1 | 336.1 |
| CSc1cccc(S(=O)(=O)[N]C2CCN(C(N)=O)C2)n1 | CSc1cccc(S(=O)(=O)[N-]C2CCN(C(N)=O)C2)n1 | 343.3 |
| CSc1cccc(C#Cc2c(N)ccc(S([NH])(=O)=O)c2O)c1 | CSc1cccc(C#Cc2c(N)ccc(S([NH-])(=O)=O)c2O)c1 | 375.0 |